**Proton affinities, computed (gas phase, 298.15 K, ±0.5 kcal/mol)**

COP(=O)(O)OCC1CCC1:

ion formed,atom,proton affinity (kcal/mol)
COP(O)(=[OH+])OCC1CCC1,O,211.9
COP(=O)(O)[OH+]CC1CCC1,O,185.7
C[OH+]P(=O)(O)OCC1CCC1,O,182.7
COP(=O)([OH2+])OCC1CCC1,O,177.5

COP(=O)(O)OCC=O:

ion formed,atom,proton affinity (kcal/mol)
COP(O)(=[OH+])OCC=O,O,210.4
C[OH+]P(=O)(O)OCC=O,O,191.0
COP(=O)(O)[OH+]CC=O,O,180.5

COP(=O)(O)OCCC#N:

ion formed,atom,proton affinity (kcal/mol)
COP(O)(=[OH+])OCCC#N,O,211.1
COP(=O)(O)OCCC#[NH+],N,193.3
C[OH+]P(=O)(O)OCCC#N,O,189.1
COP(=O)([OH2+])OCCC#N,O,183.5
COP(=O)(O)[OH+]CCC#N,O,177.2

COP(=O)(O)OCCC(C)=O:

ion formed,atom,proton affinity (kcal/mol)
COP(O)(=[OH+])OCCC(C)=O,O,219.4

COP(=O)(O)OCCF:

ion formed,atom,proton affinity (kcal/mol)
COP(O)(=[OH+])OCCF,O,211.9
C[OH+]P(=O)(O)OCCF,O,187.7
COP(=O)([OH2+])OCCF,O,182.2
COP(=O)(O)[OH+]CCF,O,180.1

COP(=O)(O)OCCN:

ion formed,atom,proton affinity (kcal/mol)
COP(=O)(O)OCC[NH3+],N,227.5

COP(=O)(O)OCCc1ccccc1:

ion formed,atom,proton affinity (kcal/mol)
COP(O)(=[OH+])OCCc1ccccc1,O,217.8
C[OH+]P(=O)(O)OCCc1ccccc1,O,195.1
COP(=O)([OH2+])OCCc1ccccc1,O,190.2
COP(=O)(O)[OH+]CCc1ccccc1,O,188.3

COP(=O)(O)OCN:

ion formed,atom,proton affinity (kcal/mol)
COP(=O)(O)OC[NH3+],N,217.7
COP(O)(=[OH+])OCN,O,215.8

COP(=O)(O)OCNC(C)=O:

ion formed,atom,proton affinity (kcal/mol)
COP(O)(=[OH+])OCNC(C)=O,O,221.8
COP(=O)(O)OCNC(C)=[OH+],O,220.7

COP(=O)(O)OCO:

ion formed,atom,proton affinity (kcal/mol)
COP(O)(=[OH+])OCO,O,207.9
C[OH+]P(=O)(O)OCO,O,182.5
COP(=O)([OH2+])OCO,O,179.5

COP(=O)(O)OCOC(F)(F)F:

ion formed,atom,proton affinity (kcal/mol)
COP(O)(=[OH+])OCOC(F)(F)F,O,202.8
C[OH+]P(=O)(O)OCOC(F)(F)F,O,178.9
COP(=O)(O)[OH+]COC(F)(F)F,O,174.8
COP(=O)([OH2+])OCOC(F)(F)F,O,171.5

COP(=O)(O)OCP(C)C:

ion formed,atom,proton affinity (kcal/mol)
COP(=O)(O)OC[PH+](C)C,P,227.9
COP(O)(=[OH+])OCP(C)C,O,215.7
COP(=O)(O)[OH+]CP(C)C,O,185.0